**Electron affinities of radicals, computed (isolated molecules, 298.15 K, machine-learned potential, ±0.02 eV)**

radical: anion, electron affinity (eV)
C1CC2CCNCC23C[N]CC3C1: C1CC2CCNCC23C[N-]CC3C1, 0.732
C1CC2CC[N]CC23CNCC3C1: C1CC2CC[N-]CC23CNCC3C1, 0.995
[NH]C=CC=CC1CC1: [NH-]C=CC=CC1CC1, 1.359
[NH]CCOC(=O)C(O)C=O: [NH-]CCOC(=O)C(O)C=O, 1.362
[CH2]S(=O)CCOc1ccccc1: [CH2-]S(=O)CCOc1ccccc1, 1.995
CS(=O)[CH]COc1ccccc1: CS(=O)[CH-]COc1ccccc1, 2.145
[CH2]C(=O)Nc1cnccc1C(F)(F)F: [CH2-]C(=O)Nc1cnccc1C(F)(F)F, 2.333
NCCOC(=O)[C](O)C=O: NCCOC(=O)[C-](O)C=O, 2.431
NCCOC(=O)C([O])C=O: NCCOC(=O)C([O-])C=O, 2.997
CC(=O)[N]c1cnccc1C(F)(F)F: CC(=O)[N-]c1cnccc1C(F)(F)F, 3.261
[NH]C(=O)c1ccc(C=O)cc1: [NH-]C(=O)c1ccc(C=O)cc1, 3.387